## Conformers (calculated, gas phase, atoms numbered as in the SMILES, hydrogens last, machine-learned potential, ±0.1 kcal/mol)

### CC(C)(C)c1nc(/C=N/O)c[nH]1

conformer: shape | relative energy (kcal/mol)
1: C1-C2-C5-N6 -180°; N6-C7-C8-N9 -177°; C8-N9-O10-H23 -179° | 0.00
2: C1-C2-C5-N6 -11°; N6-C7-C8-N9 0°; C8-N9-O10-H23 180° | 2.27

### CC(C)(C)c1nc(/C=N\O)c[nH]1

1: C1-C2-C5-N6 -179°; N6-C7-C8-N9 -179°; C8-N9-O10-H23 179° | 0.00
2: C1-C2-C5-N6 -115°; N6-C7-C8-N9 180°; C8-N9-O10-H23 -180° | 0.28
3: C1-C2-C5-N6 -120°; N6-C7-C8-N9 0°; C8-N9-O10-H23 0°; hydrogen bond O10-H···N6 1.80 Å | 1.63
4: C1-C2-C5-N6 0°; N6-C7-C8-N9 0°; C8-N9-O10-H23 180° | 6.33

### CC(C)(C)c1nc(/C=N/OCCO)cs1

1: C1-C2-C5-N6 -180°; N6-C7-C8-N9 -176°; C8-N9-O10-C11 178°; N9-O10-C11-C12 63°; O10-C11-C12-O13 -78°; hydrogen bond O13-H···N9 2.07 Å | 0.00
2: C1-C2-C5-N6 -5°; N6-C7-C8-N9 178°; C8-N9-O10-C11 -178°; N9-O10-C11-C12 -64°; O10-C11-C12-O13 78°; hydrogen bond O13-H···N9 2.07 Å | 0.47
3: C1-C2-C5-N6 -169°; N6-C7-C8-N9 2°; C8-N9-O10-C11 -178°; N9-O10-C11-C12 -56°; O10-C11-C12-O13 81°; hydrogen bond O13-H···N9 2.08 Å | 0.47
4: C1-C2-C5-N6 177°; N6-C7-C8-N9 176°; C8-N9-O10-C11 -180°; N9-O10-C11-C12 -175°; O10-C11-C12-O13 64° | 0.82
5: C1-C2-C5-N6 0°; N6-C7-C8-N9 0°; C8-N9-O10-C11 179°; N9-O10-C11-C12 57°; O10-C11-C12-O13 -81°; hydrogen bond O13-H···N9 2.08 Å | 0.88

### CC(C)(C)c1nc(/C=N\OCCO)cs1

1: C1-C2-C5-N6 -145°; N6-C7-C8-N9 179°; C8-N9-O10-C11 -177°; N9-O10-C11-C12 -61°; O10-C11-C12-O13 79°; hydrogen bond O13-H···N9 2.08 Å | 0.00
2: C1-C2-C5-N6 139°; N6-C7-C8-N9 180°; C8-N9-O10-C11 -179°; N9-O10-C11-C12 -63°; O10-C11-C12-O13 79°; hydrogen bond O13-H···N9 2.08 Å | 0.04
3: C1-C2-C5-N6 -122°; N6-C7-C8-N9 179°; C8-N9-O10-C11 179°; N9-O10-C11-C12 61°; O10-C11-C12-O13 -80°; hydrogen bond O13-H···N9 2.08 Å | 0.13
4: C1-C2-C5-N6 -115°; N6-C7-C8-N9 -177°; C8-N9-O10-C11 175°; N9-O10-C11-C12 -76°; O10-C11-C12-O13 -59° | 0.59

### CC(C)(C)c1nc(C[C@H](/C=N/O)Cc2ccsn2)co1

1: C1-C2-C5-N6 -117°; N6-C7-C8-C9 58°; C7-C8-C9-C10 -153°; C8-C9-C10-N11 -121°; C10-N11-O12-H34 -180° | 0.00
2: C1-C2-C5-N6 116°; N6-C7-C8-C9 -61°; C7-C8-C9-C10 55°; C8-C9-C10-N11 -141°; C10-N11-O12-H34 177° | 0.64
3: C1-C2-C5-N6 -126°; N6-C7-C8-C9 -79°; C7-C8-C9-C10 -172°; C8-C9-C10-N11 2°; C10-N11-O12-H34 178° | 0.67
4: C1-C2-C5-N6 -7°; N6-C7-C8-C9 -58°; C7-C8-C9-C10 -57°; C8-C9-C10-N11 -108°; C10-N11-O12-H34 178° | 1.73
5: C1-C2-C5-N6 -117°; N6-C7-C8-C9 -59°; C7-C8-C9-C10 74°; C8-C9-C10-N11 121°; C10-N11-O12-H34 179° | 1.88

### CC(C)(C)c1nc(C[C@H](/C=N\O)Cc2ccsn2)co1

1: C1-C2-C5-N6 -116°; N6-C7-C8-C9 -81°; C7-C8-C9-C10 62°; C8-C9-C10-N11 157°; C10-N11-O12-H34 -178° | 0.00
2: C1-C2-C5-N6 -7°; N6-C7-C8-C9 -80°; C7-C8-C9-C10 -169°; C8-C9-C10-N11 77°; C10-N11-O12-H34 178° | 0.31
3: C1-C2-C5-N6 -1°; N6-C7-C8-C9 73°; C7-C8-C9-C10 -63°; C8-C9-C10-N11 160°; C10-N11-O12-H34 -178° | 1.49
4: C1-C2-C5-N6 -116°; N6-C7-C8-C9 76°; C7-C8-C9-C10 -62°; C8-C9-C10-N11 161°; C10-N11-O12-H34 -177° | 1.71
5: C1-C2-C5-N6 117°; N6-C7-C8-C9 -73°; C7-C8-C9-C10 -69°; C8-C9-C10-N11 101°; C10-N11-O12-H34 178° | 2.23